## Calculated bonds broken and formed (gas phase, 298.15 K, bond dissociation enthalpies in kcal/mol, machine-learned potential, ±0.5 kcal/mol)

CC(=O)CC(C)COC(C)=O + ammonia, N → CC(=O)OCC(C)CC(N)=O + methane, C
Broken: C-C in CC(=O)CC(C)COC(C)=O 85.5, N-H in ammonia, N 107.2
Formed: C-N in CC(=O)OCC(C)CC(N)=O 100.5, C-H in methane, C 104.7
ΔH = 192.7 - 205.2 = -12.5 kcal/mol